Bonds broken and formed, calculated (gas phase, 298.15 K, bond dissociation enthalpies in kcal/mol, machine-learned potential, ±0.5 kcal/mol)

C=Cc1ccccc1CO + hydrogen peroxide (OO) → OCc1ccccc1O + vinyl alcohol (C=CO)
Broken: C-C in C=Cc1ccccc1CO 115.3, O-O in hydrogen peroxide (OO) 50.1
Formed: C-O in OCc1ccccc1O 114.9, C-O in vinyl alcohol (C=CO) 109.7
ΔH = 165.4 - 224.6 = -59.2 kcal/mol